Conformers (calculated, isolated molecules, atoms numbered as in the SMILES, hydrogens last, ±0.004 eV)

CN(C)COC(=O)[C@@H](N)C=O:

| conformer | shape | energy above the lowest (eV) |
| --- | --- | --- |
| 1 | C1-N2-C4-O5 69°; N2-C4-O5-C6 -99°; C4-O5-C6-O7 -4°; O5-C6-C8-N9 173°; C6-C8-N9-H21 1°; hydrogen bond N9-H···O7 2.24 Å; hydrogen bond N9-H···O11 2.20 Å | 0.000 |
| 2 | C1-N2-C4-O5 65°; N2-C4-O5-C6 -177°; C4-O5-C6-O7 -1°; O5-C6-C8-N9 175°; C6-C8-N9-H21 2°; hydrogen bond N9-H···O7 2.23 Å; hydrogen bond N9-H···O11 2.21 Å | 0.025 |
| 3 | C1-N2-C4-O5 -65°; N2-C4-O5-C6 -180°; C4-O5-C6-O7 -1°; O5-C6-C8-N9 -12°; C6-C8-N9-H21 130°; hydrogen bond N9-H···O11 2.21 Å | 0.085 |

CN(C)COC(=O)[C@@H](N)Cc1ccccc1:

| conformer | shape | energy above the lowest (eV) |
| --- | --- | --- |
| 1 | C1-N2-C4-O5 -64°; N2-C4-O5-C6 -172°; C4-O5-C6-O7 -5°; O5-C6-C8-N9 137°; C6-C8-N9-H26 50° | 0.000 |
| 2 | C1-N2-C4-O5 -57°; N2-C4-O5-C6 -95°; C4-O5-C6-O7 1°; O5-C6-C8-N9 130°; C6-C8-N9-H26 51° | 0.011 |
| 3 | C1-N2-C4-O5 -78°; N2-C4-O5-C6 94°; C4-O5-C6-O7 -4°; O5-C6-C8-N9 -10°; C6-C8-N9-H26 -61° | 0.044 |
| 4 | C1-N2-C4-O5 64°; N2-C4-O5-C6 179°; C4-O5-C6-O7 -2°; O5-C6-C8-N9 159°; C6-C8-N9-H26 40° | 0.096 |
| 5 | C1-N2-C4-O5 62°; N2-C4-O5-C6 101°; C4-O5-C6-O7 1°; O5-C6-C8-N9 -39°; C6-C8-N9-H26 57° | 0.099 |